Electron affinities of radicals, computed (isolated molecules, 298.15 K, ±2 kJ/mol)

radical                             anion                                electron affinity (kJ/mol)
CS(=O)(=O)COc1cccc(C[NH])c1         CS(=O)(=O)COc1cccc(C[NH-])c1         119.1
CS(=O)(=O)[CH]Oc1cccc(C2CC2)c1      CS(=O)(=O)[CH-]Oc1cccc(C2CC2)c1      205.0
[CH2]C(=O)NCOc1cccc(OC)c1           [CH2-]C(=O)NCOc1cccc(OC)c1           206.7
CS(=O)(=O)[CH]Oc1cccc(CN)c1         CS(=O)(=O)[CH-]Oc1cccc(CN)c1         219.3
CS(=O)(=O)[CH]Oc1cccc(CO)c1         CS(=O)(=O)[CH-]Oc1cccc(CO)c1         225.9
CS(=O)(=O)[CH]Oc1cccc(C=O)c1        CS(=O)(=O)[CH-]Oc1cccc(C=O)c1        238.4
[CH2]S(=O)(=O)COc1cccc(C2CC2)c1     [CH2-]S(=O)(=O)COc1cccc(C2CC2)c1     240.5
CS(=O)(=O)[CH]Oc1cccc(C(F)(F)F)c1   CS(=O)(=O)[CH-]Oc1cccc(C(F)(F)F)c1   241.0
[CH2]S(=O)(=O)COc1cccc(CN)c1        [CH2-]S(=O)(=O)COc1cccc(CN)c1        242.2
CS(=O)(=O)[CH]Oc1cccc(C(N)=O)c1     CS(=O)(=O)[CH-]Oc1cccc(C(N)=O)c1     246.0
COc1cccc(OC[S])c1                   COc1cccc(OC[S-])c1                   251.4
[CH2]S(=O)(=O)COc1cccc(CO)c1        [CH2-]S(=O)(=O)COc1cccc(CO)c1        255.1
CS(=O)(=O)COc1cccc(C[O])c1          CS(=O)(=O)COc1cccc(C[O-])c1          257.4
[CH2]S(=O)(=O)COc1cccc(C(F)(F)F)c1  [CH2-]S(=O)(=O)COc1cccc(C(F)(F)F)c1  266.6
[CH2]S(=O)(=O)COc1cccc(C=O)c1       [CH2-]S(=O)(=O)COc1cccc(C=O)c1       269.1
[CH2]S(=O)(=O)COc1cccc(C(N)=O)c1    [CH2-]S(=O)(=O)COc1cccc(C(N)=O)c1    280.3
COc1cccc(OC[N]C(C)=O)c1             COc1cccc(OC[N-]C(C)=O)c1             321.3
CS(=O)(=O)COc1cccc(C([NH])=O)c1     CS(=O)(=O)COc1cccc(C([NH-])=O)c1     321.6